Computed reaction enthalpies from bond strengths (isolated molecules, 298.15 K, bond dissociation enthalpies in kcal/mol, machine-learned potential, ±0.5 kcal/mol)

CSc1cocc1N + BrBr -> CSc1cocc1Br + NBr; broken C-N in CSc1cocc1N 110.1, Br-Br in BrBr 46.0; formed C-Br in CSc1cocc1Br 87.5, N-Br in NBr 52.1; ΔH 156.1 - 139.6 = 16.5 kcal/mol